Reaction enthalpies from bond strengths (calculated, gas phase, 298.15 K, bond dissociation enthalpies in kJ/mol, ±2 kJ/mol)

COC(=O)CCC(C)=O + ammonia (N) → CON + CC(=O)CCC=O
Broken: O-C in COC(=O)CCC(C)=O 423.7, N-H in ammonia (N) 448.6
Formed: O-N in CON 231.3, C-H in CC(=O)CCC=O 377.7
ΔH = 872.3 - 609.0 = 263.3 kJ/mol